Reaction thermochemistry (calculated, isolated molecules, 298.15 K, machine-learned potential, ±2 kJ/mol)

{"reaction": "O=C(O)C#[N+][O-] + CO → COC(=O)C#[N+][O-] + O", "type": "esterification with methanol", "delta_h_kj_per_mol": -24.8, "delta_g_kj_per_mol": -20.0, "log10_k": 3.5}
{"reaction": "CCc1cc(S)nnn1 + O[N+](=O)[O-] → CCc1nnnc(S)c1[N+](=O)[O-] + O", "type": "nitration of the aromatic ring with nitric acid", "delta_h_kj_per_mol": -90.5, "delta_g_kj_per_mol": -82.1, "log10_k": 14.4}
{"reaction": "CCCC(=O)CC(C)C + CN → CCCC(CC(C)C)=NC + O", "type": "imine formation with methylamine", "delta_h_kj_per_mol": 5.2, "delta_g_kj_per_mol": 8.8, "log10_k": -1.5}
{"reaction": "CC(=O)C(O)C(C)O + NO → CC(=NO)C(O)C(C)O + O", "type": "oxime formation", "delta_h_kj_per_mol": -35.1, "delta_g_kj_per_mol": -31.5, "log10_k": 5.5}
{"reaction": "NCCC(=O)CC(=O)O + [H][H] → NCCC(O)CC(=O)O", "type": "hydrogenation of the C=O bond", "delta_h_kj_per_mol": -79.0, "delta_g_kj_per_mol": -38.1, "log10_k": 6.7}
{"reaction": "CC(=O)OC(C)Cl + O → CC(=O)OC(C)O + Cl", "type": "exchange of chlorine for hydroxyl", "delta_h_kj_per_mol": -14.4, "delta_g_kj_per_mol": -10.5, "log10_k": 1.8}
{"reaction": "C=CCOCBr + Br → CC(Br)COCBr", "type": "addition of hydrogen bromide to the C=C bond", "delta_h_kj_per_mol": -81.1, "delta_g_kj_per_mol": -35.9, "log10_k": 6.3}
{"reaction": "C#CCC=CS + BrBr → C#CCC(Br)C(S)Br", "type": "addition of bromine to the C=C bond", "delta_h_kj_per_mol": -103.8, "delta_g_kj_per_mol": -55.0, "log10_k": 9.6}
{"reaction": "CN(C)C(=S)CCN + ClCl → CN(C)C(=S)C(Cl)CN + Cl", "type": "chlorination of a saturated carbon", "delta_h_kj_per_mol": -117.3, "delta_g_kj_per_mol": -113.8, "log10_k": 19.9}
{"reaction": "N=CC=CC(N)=O + O → N + N=CC=CC(=O)O", "type": "hydrolysis of the C(=O)-N bond", "delta_h_kj_per_mol": 3.4, "delta_g_kj_per_mol": 7.7, "log10_k": -1.4}
{"reaction": "CSCC[N+](C)(C)[O-] + ClCl → CSCC[N+](C)([O-])CCl + Cl", "type": "chlorination of a saturated carbon", "delta_h_kj_per_mol": -118.1, "delta_g_kj_per_mol": -114.1, "log10_k": 20.0}